Geometry (computed, isolated molecules, Å, at the energy minimum)

27
C9H15NO2
H 1.2415 0.1143 2.0802
H 0.6352 1.7017 1.5996
C 2.5443 -0.4547 -0.3011
C 0.0352 -0.8956 -1.6533
H 2.3651 1.3926 1.6071
C 1.3932 0.9479 1.3932
C 0.0479 -0.3206 -0.3011
H -1.2181 0.9471 0.8815
C 1.3570 0.4767 -0.0600
H -2.5158 -0.9742 -1.1139
H -3.3948 0.2261 -0.2064
H 2.4938 -1.3275 0.3520
C -1.2491 0.4759 -0.0984
O -3.6818 -2.1646 0.8115
C -2.6328 -1.3364 0.9694
H 2.4078 2.1822 -0.8516
H 1.3962 1.3660 -2.0437
C -2.4950 -0.3908 -0.1920
H 3.4760 0.0702 -0.0908
H -3.7095 -2.7259 1.5967
O -1.9205 -1.3681 1.9403
C 1.4539 1.6758 -0.9996
H 2.5762 -0.8016 -1.3337
N -0.0034 -1.3221 -2.7284
H 0.6628 2.4009 -0.8097
H -1.3119 1.2618 -0.8501
H 0.0467 -1.1571 0.4024
SMILES: CC(C)(C)[C@H](C#N)CCC(=O)O

50
C16H29NO3Si
C -0.9656 -0.2499 0.6028
H -1.9026 3.1256 0.4037
C -1.6197 -3.7833 2.6009
H -0.6556 2.5766 1.4794
H 1.9843 3.4619 -1.8395
C -1.1328 2.3614 0.5213
C 1.4108 0.5392 -0.0756
H -0.0352 3.6165 -0.8277
C -1.2909 -0.2324 -2.5481
H -2.5568 0.9694 -0.2617
H 1.2035 0.0298 -1.0197
C -0.1135 2.5509 -0.6056
H 1.9318 1.7795 -2.3529
H 2.4419 0.2962 0.1884
C 3.7234 2.3627 -1.3121
H 0.4577 0.7589 1.8310
H -1.6407 -4.8288 2.3089
H 0.9157 -2.3443 -1.5018
O 4.2576 3.5153 -0.6894
H 3.9964 1.4582 -0.7601
H -2.4599 0.9798 1.4798
H -0.3023 0.1547 -2.7995
C -1.8530 1.0120 0.5738
C 0.9065 -1.3050 1.6288
C 0.4845 0.0263 1.0173
C -3.0150 -1.9819 -0.7738
H -1.6068 -0.8658 -3.3804
H -0.4587 2.0672 -1.5210
H -0.0706 -3.3865 -0.4655
H -0.4340 -3.2375 -2.1895
H 1.2383 -2.0088 0.8668
H -1.4942 -3.7124 3.6850
C 1.8198 2.7371 0.8772
O -1.4380 -1.0483 1.7354
H 4.2129 2.3065 -2.2823
H 1.7021 -1.1930 2.3625
H -1.9837 0.6078 -2.5005
C -0.3798 -1.8322 2.2519
H -3.0367 -2.6945 0.0497
Si -1.2961 -1.2895 -0.9935
H -3.7428 -1.1990 -0.5560
H -3.3358 -2.4956 -1.6817
H -2.5579 -3.3032 2.3200
C 1.3219 2.0560 -0.3310
H 3.9545 3.5496 0.2217
N 2.2414 3.2538 1.8239
C -0.0992 -2.6926 -1.3038
H -0.4202 -1.7216 3.3403
O -0.5215 -3.1879 1.9322
C 2.2147 2.4411 -1.5303
SMILES: CO[C@H]1C[C@H]2C[C@@](C#N)(CCO)CCC[C@]2([Si](C)(C)C)O1